# Enthalpies of homolysis (computed, isolated molecules, 298.15 K, ±0.03 eV)

## CCc1c(CN)cccc1C(F)(F)F

bond	radicals formed	enthalpy of homolysis (eV)
C-C	[CH3] + [CH2]c1c(CN)cccc1C(F)(F)F	3.355
C-C	[CH2]C + NCc1[c]c(C(F)(F)F)ccc1	4.384
C-C	CCc1[c]cccc1C(F)(F)F + [CH2]N	4.085
C-N	[CH2]c1cccc(C(F)(F)F)c1CC + [NH2]	3.171
C-C	CCc1[c]cccc1CN + F[C](F)F	4.720
C-F	CCc1c(CN)cccc1[C](F)F + [F]	5.229
C-H	[CH2]Cc1c(CN)cccc1C(F)(F)F + [H]	4.386
C-H	C[CH]c1c(CN)cccc1C(F)(F)F + [H]	4.021
C-H	CCc1c([CH]N)cccc1C(F)(F)F + [H]	3.472
N-H	CCc1c(C[NH])cccc1C(F)(F)F + [H]	4.337
C-H	CCc1c(CN)[c]ccc1C(F)(F)F + [H]	4.876
C-H	CCc1c(CN)c[c]cc1C(F)(F)F + [H]	4.917
C-H	CCc1c(C(F)(F)F)[c]ccc1CN + [H]	4.925

## CCc1c(N(C)C)cccc1C(F)(F)F

bond	radicals formed	enthalpy of homolysis (eV)
C-C	[CH3] + [CH2]c1c(N(C)C)cccc1C(F)(F)F	3.298
C-C	[CH2]C + CN(C)c1[c]c(C(F)(F)F)ccc1	4.255
C-N	CCc1[c]cccc1C(F)(F)F + C[N]C	3.995
C-N	CCc1c([N]C)cccc1C(F)(F)F + [CH3]	2.931
C-C	CCc1[c]cccc1N(C)C + F[C](F)F	4.696
C-F	CCc1c([C](F)F)cccc1N(C)C + [F]	5.248
C-H	[CH2]Cc1c(N(C)C)cccc1C(F)(F)F + [H]	4.422
C-H	C[CH]c1c(N(C)C)cccc1C(F)(F)F + [H]	3.893
C-H	[CH2]N(C)c1cccc(C(F)(F)F)c1CC + [H]	3.975
C-H	CCc1c(N(C)C)[c]ccc1C(F)(F)F + [H]	4.859
C-H	CCc1c(N(C)C)c[c]cc1C(F)(F)F + [H]	4.895
C-H	CCc1c(C(F)(F)F)[c]ccc1N(C)C + [H]	4.938

## CCc1c(N)cccc1O

bond	radicals formed	enthalpy of homolysis (eV)
C-C	[CH3] + [CH2]c1c(N)cccc1O	3.314
C-C	[CH2]C + Nc1[c]c(O)ccc1	4.491
C-N	CCc1[c]cccc1O + [NH2]	4.497
C-O	CCc1[c]cccc1N + [OH]	4.813
C-H	[CH2]Cc1c(N)cccc1O + [H]	4.366
C-H	C[CH]c1c(N)cccc1O + [H]	3.915
N-H	CCc1c([NH])cccc1O + [H]	3.889
C-H	CCc1c(N)[c]ccc1O + [H]	4.936
C-H	CCc1c(N)c[c]cc1O + [H]	4.888
C-H	CCc1c(O)[c]ccc1N + [H]	4.941
O-H	CCc1c(N)cccc1[O] + [H]	3.699

## CCc1c(OC(C)=O)cccc1C(=O)O

bond	radicals formed	enthalpy of homolysis (eV)
C-C	[CH3] + [CH2]c1c(OC(C)=O)cccc1C(=O)O	3.387
C-C	[CH2]C + CC(=O)Oc1[c]c(C(=O)O)ccc1	4.465
C-O	CCc1[c]cccc1C(=O)O + CC([O])=O	4.337
C-O	CCc1c([O])cccc1C(=O)O + C[C]=O	3.289
C-C	CCc1c(O[C]=O)cccc1C(=O)O + [CH3]	4.074
C-C	CCc1[c]cccc1OC(C)=O + O=[C]O	4.517
C-O	CCc1c([C]=O)cccc1OC(C)=O + [OH]	4.660
C-H	[CH2]Cc1c(OC(C)=O)cccc1C(=O)O + [H]	4.428
C-H	C[CH]c1c(OC(C)=O)cccc1C(=O)O + [H]	3.950
C-H	[CH2]C(=O)Oc1cccc(C(=O)O)c1CC + [H]	4.277
C-H	CCc1c(OC(C)=O)[c]ccc1C(=O)O + [H]	4.960
C-H	CCc1c(OC(C)=O)c[c]cc1C(=O)O + [H]	4.923
C-H	CCc1c(C(=O)O)[c]ccc1OC(C)=O + [H]	4.929
O-H	CCc1c(OC(C)=O)cccc1C([O])=O + [H]	4.698

## CCc1c(OC)cccc1-c1ccccc1

bond	radicals formed	enthalpy of homolysis (eV)
C-C	[CH3] + [CH2]c1c(OC)cccc1-c1ccccc1	3.313
C-C	[CH2]C + COc1[c]c(-c2ccccc2)ccc1	4.340
C-O	CCc1[c]cccc1-c1ccccc1 + C[O]	4.384
C-O	CCc1c([O])cccc1-c1ccccc1 + [CH3]	2.731
C-C	CCc1[c]cccc1OC + [c]1ccccc1	5.016
C-H	[CH2]Cc1c(OC)cccc1-c1ccccc1 + [H]	4.380
C-H	C[CH]c1c(OC)cccc1-c1ccccc1 + [H]	3.888
C-H	[CH2]Oc1cccc(-c2ccccc2)c1CC + [H]	4.225
C-H	CCc1c(OC)[c]ccc1-c1ccccc1 + [H]	4.866
C-H	CCc1c(OC)c[c]cc1-c1ccccc1 + [H]	4.880
C-H	CCc1c(-c2ccccc2)[c]ccc1OC + [H]	4.916
C-H	CCc1c(OC)cccc1-c1[c]cccc1 + [H]	4.890
C-H	CCc1c(OC)cccc1-c1c[c]ccc1 + [H]	4.877
C-H	CCc1c(OC)cccc1-c1cc[c]cc1 + [H]	4.891

## CCc1c([N+](=O)[O-])cccc1S(C)(=O)=O

bond	radicals formed	enthalpy of homolysis (eV)
C-C	[CH3] + [CH2]c1c([N+](=O)[O-])cccc1S(C)(=O)=O	3.382
C-C	[CH2]C + CS(=O)(=O)c1[c]c([N+](=O)[O-])ccc1	4.438
C-S	CCc1[c]cccc1[N+](=O)[O-] + C[S](=O)=O	3.416
C-S	CCc1c([N+](=O)[O-])cccc1[S](=O)=O + [CH3]	3.111
C-H	[CH2]Cc1c([N+](=O)[O-])cccc1S(C)(=O)=O + [H]	4.413
C-H	C[CH]c1c([N+](=O)[O-])cccc1S(C)(=O)=O + [H]	3.903
C-H	CCc1c([N+](=O)[O-])[c]ccc1S(C)(=O)=O + [H]	4.998
C-H	CCc1c([N+](=O)[O-])c[c]cc1S(C)(=O)=O + [H]	4.952
C-H	CCc1c(S(C)(=O)=O)[c]ccc1[N+](=O)[O-] + [H]	4.961
C-H	[CH2]S(=O)(=O)c1cccc([N+](=O)[O-])c1CC + [H]	4.531
C-N	CCc1[c]cccc1S(C)(=O)=O + O=[N+][O-]	2.950

## CCc1cccc(C(C)C)c1C(F)(F)F

bond	radicals formed	enthalpy of homolysis (eV)
C-C	[CH3] + [CH2]c1cccc(C(C)C)c1C(F)(F)F	3.401
C-C	[CH2]C + CC(C)c1ccc[c]c1C(F)(F)F	4.243
C-C	CCc1ccc[c]c1C(F)(F)F + C[CH]C	4.163
C-C	C[CH]c1cccc(CC)c1C(F)(F)F + [CH3]	3.312
C-C	CCc1[c]c(C(C)C)ccc1 + F[C](F)F	4.475
C-F	CCc1cccc(C(C)C)c1[C](F)F + [F]	5.225
C-H	[CH2]Cc1cccc(C(C)C)c1C(F)(F)F + [H]	4.417
C-H	C[CH]c1cccc(C(C)C)c1C(F)(F)F + [H]	3.874
C-H	CCc1[c]ccc(C(C)C)c1C(F)(F)F + [H]	4.889
C-H	CCc1c[c]cc(C(C)C)c1C(F)(F)F + [H]	4.881
C-H	CCc1cc[c]c(C(C)C)c1C(F)(F)F + [H]	4.858
C-H	CCc1cccc([C](C)C)c1C(F)(F)F + [H]	3.914
C-H	[CH2]C(C)c1cccc(CC)c1C(F)(F)F + [H]	4.397

## CCc1cccc(C(F)(F)F)c1-c1ccccc1

bond	radicals formed	enthalpy of homolysis (eV)
C-C	[CH3] + [CH2]c1cccc(C(F)(F)F)c1-c1ccccc1	3.381
C-C	[CH2]C + FC(F)(F)c1ccc[c]c1-c1ccccc1	4.466
C-C	CCc1ccc[c]c1-c1ccccc1 + F[C](F)F	4.722
C-F	CCc1cccc([C](F)F)c1-c1ccccc1 + [F]	5.207
C-C	CCc1[c]c(C(F)(F)F)ccc1 + [c]1ccccc1	5.010
C-H	[CH2]Cc1cccc(C(F)(F)F)c1-c1ccccc1 + [H]	4.410
C-H	C[CH]c1cccc(C(F)(F)F)c1-c1ccccc1 + [H]	3.806
C-H	CCc1[c]ccc(C(F)(F)F)c1-c1ccccc1 + [H]	4.878
C-H	CCc1c[c]cc(C(F)(F)F)c1-c1ccccc1 + [H]	4.909
C-H	CCc1cc[c]c(C(F)(F)F)c1-c1ccccc1 + [H]	4.938
C-H	CCc1cccc(C(F)(F)F)c1-c1[c]cccc1 + [H]	4.907
C-H	CCc1cccc(C(F)(F)F)c1-c1c[c]ccc1 + [H]	4.887
C-H	CCc1cccc(C(F)(F)F)c1-c1cc[c]cc1 + [H]	4.896